**Reaction enthalpies from bond strengths (calculated, gas phase, 298.15 K, bond dissociation enthalpies in kJ/mol, machine-learned potential, ±2 kJ/mol)**

NCc1cc([N+](=O)[O-])no1 + methane, C → CNCc1cc([N+](=O)[O-])no1 + hydrogen, [H][H]
Broken: N-H in NCc1cc([N+](=O)[O-])no1 421.6, C-H in methane, C 438.0
Formed: N-C in CNCc1cc([N+](=O)[O-])no1 345.0, H-H in hydrogen, [H][H] 435.4
ΔH = 859.6 - 780.4 = 79.2 kJ/mol